**Conformers, computed (isolated molecules, atoms numbered as in the SMILES, hydrogens last, ±0.004 eV)**

**C[C@@]12CCCN[C@]1(COc1ccoc1)C[C@@H]2OC(F)(F)F**

{"conformer": "1", "shape": "N6-C7-C8-O9 -60°; C7-C8-O9-C10 178°; C8-O9-C10-C11 180°; C15-C16-O17-C18 162°; C16-O17-C18-F19 57°", "energy_above_the_lowest_ev": 0.000}
{"conformer": "2", "shape": "N6-C7-C8-O9 -174°; C7-C8-O9-C10 -179°; C8-O9-C10-C11 180°; C15-C16-O17-C18 163°; C16-O17-C18-F19 58°", "energy_above_the_lowest_ev": 0.019}
{"conformer": "3", "shape": "N6-C7-C8-O9 -60°; C7-C8-O9-C10 178°; C8-O9-C10-C11 -180°; C15-C16-O17-C18 82°; C16-O17-C18-F19 61°", "energy_above_the_lowest_ev": 0.020}
{"conformer": "4", "shape": "N6-C7-C8-O9 -175°; C7-C8-O9-C10 -176°; C8-O9-C10-C11 -6°; C15-C16-O17-C18 162°; C16-O17-C18-F19 56°", "energy_above_the_lowest_ev": 0.048}
{"conformer": "5", "shape": "N6-C7-C8-O9 62°; C7-C8-O9-C10 -180°; C8-O9-C10-C11 -179°; C15-C16-O17-C18 163°; C16-O17-C18-F19 -62°", "energy_above_the_lowest_ev": 0.055}

**CC[C@@]1(C)CCCC[C@@H]1B(O)O**

{"conformer": "1", "shape": "C1-C2-C3-C4 -62°; C8-C9-B10-O11 142°; C9-B10-O11-H30 2°; C9-B10-O12-H31 179°; C2 on C3 equatorial; C4 on C3 axial; B10 on C9 equatorial", "energy_above_the_lowest_ev": 0.000}
{"conformer": "2", "shape": "C1-C2-C3-C4 178°; C8-C9-B10-O11 156°; C9-B10-O11-H30 0°; C9-B10-O12-H31 1°; C2 on C3 equatorial; C4 on C3 axial; B10 on C9 equatorial", "energy_above_the_lowest_ev": 0.085}
{"conformer": "3", "shape": "C1-C2-C3-C4 177°; C8-C9-B10-O11 139°; C9-B10-O11-H30 180°; C9-B10-O12-H31 179°; C2 on C3 equatorial; C4 on C3 axial; B10 on C9 equatorial", "energy_above_the_lowest_ev": 0.125}
{"conformer": "4", "shape": "C1-C2-C3-C4 53°; C8-C9-B10-O11 114°; C9-B10-O11-H30 4°; C9-B10-O12-H31 -3°; C2 on C3 equatorial; C4 on C3 axial; B10 on C9 equatorial", "energy_above_the_lowest_ev": 0.128}
{"conformer": "5", "shape": "C1-C2-C3-C4 -62°; C8-C9-B10-O11 -48°; C9-B10-O11-H30 178°; C9-B10-O12-H31 -179°; C2 on C3 equatorial; C4 on C3 axial; B10 on C9 equatorial", "energy_above_the_lowest_ev": 0.135}

**CC[C@@]1(C)CCCC[C@H]1B(O)O**

{"conformer": "1", "shape": "C1-C2-C3-C4 -57°; C8-C9-B10-O11 -112°; C9-B10-O11-H30 -3°; C9-B10-O12-H31 -179°; C2 on C3 equatorial; C4 on C3 axial; B10 on C9 axial", "energy_above_the_lowest_ev": 0.000}
{"conformer": "2", "shape": "C1-C2-C3-C4 -67°; C8-C9-B10-O11 -153°; C9-B10-O11-H30 0°; C9-B10-O12-H31 0°; C2 on C3 axial; C4 on C3 equatorial; B10 on C9 equatorial", "energy_above_the_lowest_ev": 0.026}
{"conformer": "3", "shape": "C1-C2-C3-C4 -68°; C8-C9-B10-O11 33°; C9-B10-O11-H30 -179°; C9-B10-O12-H31 180°; C2 on C3 axial; C4 on C3 equatorial; B10 on C9 equatorial", "energy_above_the_lowest_ev": 0.085}
{"conformer": "4", "shape": "C1-C2-C3-C4 -176°; C8-C9-B10-O11 64°; C9-B10-O11-H30 -178°; C9-B10-O12-H31 176°; C2 on C3 equatorial; C4 on C3 axial; B10 on C9 axial", "energy_above_the_lowest_ev": 0.209}

**NC[C@@]12CCC[C@@H](C(N)=O)[C@H]1N[C@H](S[C@H]1S[C@H]1N)S2**

{"conformer": "1", "shape": "H20-N1-C2-C3 68°; N1-C2-C3-C4 62°; C6-C7-C8-N9 -19°; C7-C8-N9-H31 -174°; N12-C13-S14-C15 67°; C2 on C3 axial; S19 on C3 equatorial; C8 on C7 axial; N12 on C11 equatorial; hydrogen bond N12-H···O10 2.15 Å", "energy_above_the_lowest_ev": 0.000}
{"conformer": "2", "shape": "H20-N1-C2-C3 179°; N1-C2-C3-C4 172°; C6-C7-C8-N9 166°; C7-C8-N9-H31 -28°; N12-C13-S14-C15 74°; C2 on C3 axial; S19 on C3 equatorial; C8 on C7 axial; N12 on C11 equatorial; hydrogen bond N9-H···N12 2.09 Å; hydrogen bond N12-H···N18 2.21 Å", "energy_above_the_lowest_ev": 0.004}
{"conformer": "3", "shape": "H20-N1-C2-C3 166°; N1-C2-C3-C4 169°; C6-C7-C8-N9 170°; C7-C8-N9-H31 -23°; N12-C13-S14-C15 -63°; C2 on C3 axial; S19 on C3 equatorial; C8 on C7 axial; N12 on C11 equatorial; hydrogen bond N9-H···N12 2.03 Å", "energy_above_the_lowest_ev": 0.027}
{"conformer": "4", "shape": "H20-N1-C2-C3 -60°; N1-C2-C3-C4 170°; C6-C7-C8-N9 176°; C7-C8-N9-H31 -18°; N12-C13-S14-C15 -62°; C2 on C3 axial; S19 on C3 equatorial; C8 on C7 axial; N12 on C11 equatorial; hydrogen bond N9-H···N12 2.11 Å", "energy_above_the_lowest_ev": 0.040}
{"conformer": "5", "shape": "H20-N1-C2-C3 -128°; N1-C2-C3-C4 178°; C6-C7-C8-N9 -21°; C7-C8-N9-H31 -172°; N12-C13-S14-C15 70°; C2 on C3 axial; S19 on C3 equatorial; C8 on C7 axial; N12 on C11 equatorial; hydrogen bond N1-H···O10 2.19 Å; hydrogen bond N12-H···N1 2.28 Å; hydrogen bond N12-H···O10 2.27 Å", "energy_above_the_lowest_ev": 0.133}

**C=CCC(=O)O/N=C/[SiH3]**

{"conformer": "1", "shape": "C1-C2-C3-C4 -130°; C2-C3-C4-O5 -3°; C3-C4-O6-N7 0°; C4-O6-N7-C8 -180°", "energy_above_the_lowest_ev": 0.000}
{"conformer": "2", "shape": "C1-C2-C3-C4 129°; C2-C3-C4-O5 21°; C3-C4-O6-N7 -175°; C4-O6-N7-C8 -177°", "energy_above_the_lowest_ev": 0.001}
{"conformer": "3", "shape": "C1-C2-C3-C4 129°; C2-C3-C4-O5 12°; C3-C4-O6-N7 -180°; C4-O6-N7-C8 176°", "energy_above_the_lowest_ev": 0.002}
{"conformer": "4", "shape": "C1-C2-C3-C4 129°; C2-C3-C4-O5 13°; C3-C4-O6-N7 -178°; C4-O6-N7-C8 179°", "energy_above_the_lowest_ev": 0.038}
{"conformer": "5", "shape": "C1-C2-C3-C4 127°; C2-C3-C4-O5 2°; C3-C4-O6-N7 -1°; C4-O6-N7-C8 -179°", "energy_above_the_lowest_ev": 0.039}

**C=C[C@@H](N/C=C/C(C)(C)C)C(F)(F)F**

{"conformer": "1", "shape": "C1-C2-C3-N4 12°; C2-C3-N4-C5 -162°; C3-N4-C5-C6 -148°; C5-C6-C7-C8 -2°; C2-C3-C11-F12 174°", "energy_above_the_lowest_ev": 0.000}
{"conformer": "2", "shape": "C1-C2-C3-N4 2°; C2-C3-N4-C5 -77°; C3-N4-C5-C6 -7°; C5-C6-C7-C8 -2°; C2-C3-C11-F12 50°", "energy_above_the_lowest_ev": 0.004}
{"conformer": "3", "shape": "C1-C2-C3-N4 115°; C2-C3-N4-C5 -71°; C3-N4-C5-C6 141°; C5-C6-C7-C8 -117°; C2-C3-C11-F12 173°", "energy_above_the_lowest_ev": 0.038}
{"conformer": "4", "shape": "C1-C2-C3-N4 128°; C2-C3-N4-C5 -166°; C3-N4-C5-C6 -150°; C5-C6-C7-C8 -3°; C2-C3-C11-F12 58°", "energy_above_the_lowest_ev": 0.054}
{"conformer": "5", "shape": "C1-C2-C3-N4 -120°; C2-C3-N4-C5 -162°; C3-N4-C5-C6 -150°; C5-C6-C7-C8 118°; C2-C3-C11-F12 57°", "energy_above_the_lowest_ev": 0.067}